Bonds broken and formed, computed (isolated molecules, 298.15 K, bond dissociation enthalpies in kJ/mol, from a machine-learned potential, ±2 kJ/mol)

CC(C)c1cscc1F + Cl (hydrogen chloride) -> Fc1cscc1Cl + CCC (propane): ΔH 52.5 kJ/mol
  broken: C-C in CC(C)c1cscc1F 442.4, Cl-H in Cl (hydrogen chloride) 431.1
  formed: C-Cl in Fc1cscc1Cl 409.2, C-H in CCC (propane) 411.8

c1c[nH]nn1 + CCl (chloromethane) -> C (methane) + Clc1c[nH]nn1: ΔH -6.1 kJ/mol
  broken: H-C in c1c[nH]nn1 501.9, C-Cl in CCl (chloromethane) 349.7
  formed: H-C in C (methane) 438.0, C-Cl in Clc1c[nH]nn1 419.7